**Geometry (computed, gas phase, Å, at the energy minimum)**

15
C5H8O2
O 0.047 0.030 0.880
H -0.888 -1.508 2.687
H 1.300 1.555 0.468
H -0.010 0.102 -1.916
O 0.387 -1.930 -0.167
H -2.135 -1.415 1.452
C -0.158 -1.286 0.693
H -1.178 -2.903 1.611
C 0.236 2.188 -1.820
H 0.594 3.039 -1.255
H -0.206 2.384 -2.785
C 0.983 0.643 -0.030
H 1.831 -0.029 -0.154
C 0.348 0.949 -1.345
C -1.151 -1.821 1.680
SMILES: C=CCOC(C)=O